Computed positions (Å) and forces (eV/Å, ±0.009), distorted molecules. Atoms in the order of the SMILES, hydrogens last

**CS[C@H]1C(=O)OC[C@@H]1[C@H]1CO1**

Energy above the relaxed shape: 2.042 eV

C1: at (-3.202, 0.054, 1.106); force (-0.848, -0.716, 1.674)
S2: at (-2.080, 1.044, 0.201); force (1.411, 1.328, -0.843)
C3: at (-0.400, 0.230, 0.444); force (-3.555, -1.944, -1.828)
C4: at (-0.640, -1.178, -0.320); force (2.989, 4.363, 0.556)
O5: at (-1.138, -2.084, 0.208); force (-1.363, -2.817, 0.034)
O6: at (-0.010, -1.067, -1.548); force (-1.510, -1.235, 1.084)
C7: at (0.465, 0.260, -1.752); force (0.414, -0.489, 1.190)
C8: at (0.682, 0.843, -0.262); force (-0.361, 4.361, -4.233)
C9: at (2.001, 0.601, 0.394); force (-2.519, -0.433, -4.273)
C10: at (2.705, -0.523, -0.026); force (3.751, -5.722, 3.858)
O11: at (3.159, 0.682, -0.423); force (0.645, 2.259, -0.824)
H12: at (-2.961, 0.012, 2.221); force (-0.216, -0.027, -1.465)
H13: at (-4.201, 0.574, 1.021); force (1.065, -0.707, -0.104)
H14: at (-3.212, -0.964, 0.677); force (-0.361, 0.469, 0.437)
H15: at (-0.309, 0.167, 1.468); force (0.421, -0.713, 2.205)
H16: at (1.389, 0.095, -2.263); force (0.675, 0.434, -0.332)
H17: at (-0.259, 0.740, -2.426); force (0.288, 0.463, 0.710)
H18: at (0.510, 2.006, -0.431); force (0.431, -2.025, 0.696)
H19: at (1.969, 0.964, 1.310); force (0.824, 1.537, 4.249)
H20: at (2.423, -1.305, -0.709); force (-0.506, 0.315, -0.538)
H21: at (3.408, -1.053, 0.855); force (-1.674, 1.297, -2.255)

Bond to hydrogen, length, relaxed length, force on H away from its neighbour:
C1–H12 1.142 1.087 -1.476
C1–H13 1.129 1.088 -1.260
C1–H14 1.105 1.085 -0.599
C3–H15 1.030 1.089 2.273
C7–H16 1.069 1.087 0.675
C7–H17 1.099 1.088 -0.423
C8–H18 1.188 1.090 -2.144
C9–H19 0.986 1.085 4.487
C10–H20 1.076 1.082 0.245
C10–H21 1.245 1.081 -3.092

**C#CC/C=C/O[C@H]([SiH3])C=C**

Energy above the relaxed shape: 8.069 eV

C1: at (3.715, 0.625, -2.569); force (-6.611, -18.855, 11.374)
C2: at (3.228, -0.280, -1.616); force (4.967, 10.516, -10.893)
C3: at (2.449, -1.163, -0.937); force (-1.380, 1.186, 1.678)
C4: at (1.199, -0.645, -0.325); force (-2.176, -0.458, -1.280)
C5: at (0.478, 0.411, -0.713); force (1.103, 0.961, -1.899)
O6: at (-0.833, 0.720, -0.502); force (0.533, 0.854, 0.153)
C7: at (-1.625, -0.169, 0.254); force (2.308, 0.812, 3.074)
Si8: at (-3.389, 0.442, 0.179); force (-0.070, -2.174, -2.125)
C9: at (-1.149, -0.059, 1.920); force (-15.285, -16.012, -14.001)
C10: at (-0.476, 0.577, 2.522); force (16.136, 18.941, 8.409)
H11: at (3.880, 1.440, -2.844); force (3.072, 12.199, -4.246)
H12: at (3.099, -1.130, -0.166); force (2.040, -1.452, 3.764)
H13: at (2.548, -2.082, -1.367); force (-0.805, -2.744, -0.952)
H14: at (0.610, -1.390, 0.126); force (-0.194, -0.996, 1.218)
H15: at (0.955, 1.112, -1.445); force (-0.705, -0.350, 0.912)
H16: at (-1.324, -1.140, -0.136); force (-0.764, -0.544, 0.621)
H17: at (-4.233, -0.515, 1.010); force (0.278, 0.821, -0.377)
H18: at (-3.634, 0.328, -1.351); force (-0.345, -0.014, 1.188)
H19: at (-3.341, 1.824, 0.429); force (-0.231, 1.274, 0.751)
H20: at (-1.540, -0.899, 2.490); force (-0.658, -0.525, -0.493)
H21: at (0.069, 1.668, 1.907); force (-1.348, -3.024, 1.620)
H22: at (-0.158, 0.617, 3.511); force (0.136, -0.414, 1.505)

Bond to hydrogen, length, relaxed length, force on H away from its neighbour:
C1–H11 0.876 1.063 13.264
C3–H12 1.009 1.094 4.143
C3–H13 1.019 1.092 2.797
C4–H14 1.051 1.080 1.337
C5–H15 1.120 1.081 -1.115
C7–H16 1.089 1.098 0.051
Si8–H17 1.523 1.477 -0.876
Si8–H18 1.554 1.475 -1.114
Si8–H19 1.405 1.472 1.379
C9–H20 1.088 1.085 0.384
C10–H21 1.366 1.081 -3.683
C10–H22 1.040 1.081 1.457

**CO/C(CCF)=N\CSC**

Energy above the relaxed shape: 10.552 eV

C1: at (-0.200, 0.419, -2.741); force (-4.932, 10.169, -10.346)
O2: at (0.270, 0.009, -1.710); force (5.456, -8.946, 1.714)
C3: at (0.153, 0.334, -0.553); force (3.354, 1.775, 10.833)
C4: at (-0.185, 1.745, -0.165); force (-1.066, 0.455, -11.390)
C5: at (-0.197, 2.171, 1.095); force (-3.082, -4.972, 6.845)
F6: at (-0.931, 3.205, 1.276); force (-1.309, 5.961, 0.301)
N7: at (0.685, -0.360, 0.494); force (-2.743, 3.381, -3.362)
C8: at (1.253, -1.624, 0.237); force (-0.322, 0.981, -5.234)
S9: at (-0.029, -2.842, 0.133); force (-0.144, -0.766, 3.004)
C10: at (-0.423, -2.790, 2.128); force (-18.846, 8.330, -17.643)
H11: at (-0.015, 0.057, -3.885); force (-0.203, -0.246, 3.436)
H12: at (-1.264, 0.793, -2.562); force (0.457, -1.307, -1.022)
H13: at (0.203, 1.602, -2.808); force (-0.479, -2.146, -0.801)
H14: at (0.253, 2.713, -0.950); force (-0.318, -2.974, 1.926)
H15: at (-1.182, 1.763, -0.661); force (-0.287, 0.669, 0.844)
H16: at (0.672, 2.006, 1.614); force (2.524, 1.015, 1.266)
H17: at (-0.900, 1.461, 1.686); force (1.518, -0.479, -0.756)
H18: at (1.799, -1.639, -0.993); force (-0.957, -0.154, 3.847)
H19: at (1.801, -1.548, 1.102); force (2.680, -2.041, 1.462)
H20: at (-1.133, -3.491, 2.144); force (-2.784, -2.788, 0.198)
H21: at (-0.915, -1.877, 2.331); force (0.129, 1.071, 0.167)
H22: at (0.184, -3.010, 2.571); force (21.355, -6.990, 14.707)

Bond to hydrogen, length, relaxed length, force on H away from its neighbour:
C1–H11 1.214 1.084 -3.195
C1–H12 1.142 1.088 -1.014
C1–H13 1.252 1.089 -2.140
C4–H14 1.321 1.092 -3.429
C4–H15 1.114 1.091 -0.108
C5–H16 1.026 1.086 2.616
C5–H17 1.161 1.086 -1.011
C8–H18 1.346 1.090 -3.902
C8–H19 1.027 1.087 2.511
C10–H20 0.998 1.087 3.943
C10–H21 1.057 1.086 0.897
C10–H22 0.783 1.087 26.840

**OCC1=CCC1**

Energy above the relaxed shape: 1.467 eV

O1: at (2.522, -0.690, -0.097); force (-0.277, -1.713, 7.016)
C2: at (1.567, 0.025, 0.785); force (0.916, -3.435, -2.153)
C3: at (0.269, 0.018, 0.174); force (-3.434, -0.650, -1.537)
C4: at (-0.311, -0.635, -0.903); force (1.570, 1.981, 1.899)
C5: at (-1.596, 0.027, -0.754); force (-4.436, -2.119, 2.243)
C6: at (-1.118, 0.689, 0.587); force (1.443, -7.052, -0.396)
H7: at (2.520, -0.417, -0.930); force (-0.530, 2.266, -5.202)
H8: at (1.900, 0.960, 0.970); force (1.147, 3.124, 0.571)
H9: at (1.515, -0.506, 1.717); force (0.370, -0.480, 0.410)
H10: at (0.039, -1.266, -1.659); force (0.629, -0.866, -0.816)
H11: at (-2.012, 0.683, -1.492); force (0.235, 0.480, -0.562)
H12: at (-2.540, -0.734, -0.508); force (2.209, 1.610, -0.701)
H13: at (-1.532, 0.253, 1.533); force (0.194, 0.505, -0.956)
H14: at (-1.091, 1.647, 0.566); force (-0.036, 6.352, 0.184)

Bond to hydrogen, length, relaxed length, force on H away from its neighbour:
O1–H7 0.877 0.961 5.650
C2–H8 1.010 1.096 3.376
C2–H9 1.074 1.091 0.575
C4–H10 1.045 1.080 1.324
C5–H11 1.071 1.089 0.590
C5–H12 1.237 1.089 -2.815
C6–H13 1.121 1.091 -1.075
C6–H14 0.959 1.089 6.343

**CC(=O)OC=C=Cc1ccc(C)cc1**

Energy above the relaxed shape: 0.405 eV

C1: at (-4.612, 3.102, 0.021); force (-1.023, -1.318, 0.206)
C2: at (-3.370, 3.065, -0.772); force (1.350, 0.705, -1.608)
O3: at (-3.187, 3.495, -1.898); force (-0.657, -0.403, 1.041)
O4: at (-2.355, 2.523, -0.056); force (-0.705, -0.216, 0.793)
C5: at (-1.109, 2.476, -0.621); force (-0.224, 0.904, -1.748)
C6: at (-0.132, 1.903, -0.003); force (1.633, -0.854, 0.724)
C7: at (0.943, 1.341, 0.546); force (-0.831, 0.778, 0.015)
C8: at (1.330, -0.048, 0.429); force (-0.522, -1.251, -0.917)
C9: at (2.459, -0.578, 1.044); force (0.248, 2.867, 1.236)
C10: at (2.857, -1.876, 0.915); force (1.198, 0.167, 0.918)
C11: at (2.157, -2.717, 0.129); force (-0.995, -1.321, -0.770)
C12: at (2.576, -4.156, 0.032); force (-2.007, -0.852, -1.863)
C13: at (0.999, -2.226, -0.531); force (0.677, -1.639, 0.061)
C14: at (0.574, -0.941, -0.375); force (1.015, 0.286, 0.371)
H15: at (-5.451, 3.392, -0.619); force (0.273, -0.015, 0.210)
H16: at (-4.807, 2.072, 0.445); force (0.210, 1.192, -0.370)
H17: at (-4.502, 3.798, 0.843); force (0.013, 0.055, 0.126)
H18: at (-1.034, 2.964, -1.620); force (-0.016, -0.503, 0.942)
H19: at (1.562, 1.945, 1.191); force (0.110, 0.229, 0.092)
H20: at (3.043, 0.124, 1.691); force (-0.444, -0.730, -0.600)
H21: at (3.737, -2.207, 1.464); force (-0.176, -0.030, -0.199)
H22: at (3.567, -4.357, 0.288); force (1.587, 0.078, 0.792)
H23: at (2.513, -4.515, -1.031); force (-0.180, 0.351, 0.807)
H24: at (1.923, -4.844, 0.606); force (0.260, 0.502, -0.168)
H25: at (0.459, -2.941, -1.160); force (0.047, 0.411, 0.156)
H26: at (-0.263, -0.638, -0.943); force (-0.841, 0.605, -0.245)

Bond to hydrogen, length, relaxed length, force on H away from its neighbour:
C1–H15 1.094 1.084 -0.336
C1–H16 1.131 1.087 -1.261
C1–H17 1.083 1.087 0.132
C5–H18 1.114 1.079 -1.066
C7–H19 1.079 1.086 0.246
C9–H20 1.119 1.082 -1.036
C10–H21 1.089 1.083 -0.233
C12–H22 1.043 1.088 1.687
C12–H23 1.124 1.089 -0.865
C12–H24 1.109 1.090 -0.552
C13–H25 1.095 1.082 -0.381
C14–H26 1.056 1.082 0.972

**CC(=O)[C@H](CO)Cc1cccs1**

Energy above the relaxed shape: 0.508 eV

C1: at (0.351, 0.239, 2.153); force (-0.028, 0.008, -0.003)
C2: at (1.055, -0.407, 0.998); force (0.143, 0.019, 0.015)
O3: at (2.234, -0.203, 0.770); force (-0.105, 0.099, 0.097)
C4: at (0.251, -1.336, 0.102); force (-0.072, -0.093, 0.021)
C5: at (1.032, -2.624, -0.168); force (1.099, 0.926, 0.118)
O6: at (2.251, -2.327, -0.887); force (-5.275, -7.390, -4.035)
C7: at (-0.090, -0.613, -1.213); force (-0.020, -0.003, -0.005)
C8: at (-0.836, 0.666, -0.997); force (-0.008, 0.009, 0.003)
C9: at (-0.337, 1.939, -1.002); force (0.016, -0.016, -0.012)
C10: at (-1.306, 2.922, -0.656); force (-0.029, -0.014, 0.004)
C11: at (-2.528, 2.376, -0.389); force (0.010, -0.003, 0.000)
S12: at (-2.503, 0.671, -0.562); force (0.004, 0.010, -0.001)
H13: at (-0.004, -0.534, 2.836); force (-0.003, -0.006, 0.008)
H14: at (-0.528, 0.775, 1.790); force (-0.002, 0.003, 0.005)
H15: at (1.022, 0.917, 2.673); force (-0.005, -0.009, -0.009)
H16: at (-0.679, -1.597, 0.615); force (-0.039, 0.018, 0.004)
H17: at (0.402, -3.310, -0.733); force (0.364, 0.041, -0.311)
H18: at (1.277, -3.105, 0.785); force (-0.024, -0.022, -0.056)
H19: at (2.674, -1.696, -0.508); force (3.969, 6.411, 4.146)
H20: at (-0.663, -1.297, -1.842); force (-0.002, 0.009, 0.000)
H21: at (0.838, -0.393, -1.738); force (0.004, -0.006, 0.007)
H22: at (0.694, 2.157, -1.241); force (-0.005, 0.001, 0.004)
H23: at (-1.107, 3.981, -0.613); force (0.004, 0.011, 0.000)
H24: at (-3.440, 2.881, -0.120); force (0.006, -0.003, 0.000)

Bond to hydrogen, length, relaxed length, force on H away from its neighbour:
C1–H13 1.091 1.091 0.010
C1–H14 1.092 1.092 0.001
C1–H15 1.086 1.086 -0.013
C4–H16 1.094 1.094 0.031
C5–H17 1.089 1.089 -0.075
C5–H18 1.095 1.095 -0.044
O6–H19 0.849 0.964 8.594
C7–H20 1.092 1.092 -0.005
C7–H21 1.089 1.089 -0.001
C9–H22 1.081 1.081 -0.005
C10–H23 1.078 1.078 0.012
C11–H24 1.077 1.077 -0.006